Effects of one substituent, calculated (isolated molecules, 298.15 K, ±0.02 eV):

Bond dissociation enthalpy:

substituent,molecule,product,bond dissociation enthalpy (eV)
methyl,Cc1cccc(NC(=O)CCc2ccccc2)c1,Cc1cccc([NH])c1 + O=[C]CCc1ccccc1,3.669
H,O=C(CCc1ccccc1)Nc1ccccc1,O=[C]CCc1ccccc1 + [NH]c1ccccc1,3.675
amino,Nc1cccc(NC(=O)CCc2ccccc2)c1,[NH]c1cccc(N)c1 + O=[C]CCc1ccccc1,3.691
hydroxy,O=C(CCc1ccccc1)Nc1cccc(O)c1,O=[C]CCc1ccccc1 + [NH]c1cccc(O)c1,3.697
mercapto,O=C(CCc1ccccc1)Nc1cccc(S)c1,O=[C]CCc1ccccc1 + [NH]c1cccc(S)c1,3.704
fluoro,O=C(CCc1ccccc1)Nc1cccc(F)c1,O=[C]CCc1ccccc1 + [NH]c1cccc(F)c1,3.704
chloro,O=C(CCc1ccccc1)Nc1cccc(Cl)c1,O=[C]CCc1ccccc1 + [NH]c1cccc(Cl)c1,3.715
bromo,O=C(CCc1ccccc1)Nc1cccc(Br)c1,O=[C]CCc1ccccc1 + [NH]c1cccc(Br)c1,3.721

substituent,molecule,product,bond dissociation enthalpy (eV)
methoxycarbonyl,COC(=O)N1CCC(CO)CC1=O,COC(=O)N1CCC(CO)[CH]C1=O + [H],4.033
methylsulfonyl,CS(=O)(=O)N1CCC(CO)CC1=O,CS(=O)(=O)N1CCC(CO)[CH]C1=O + [H],4.038
trifluoromethyl,O=C1CC(CO)CCN1C(F)(F)F,O=C1[CH]C(CO)CCN1C(F)(F)F + [H],4.061
mercapto,O=C1CC(CO)CCN1S,O=C1[CH]C(CO)CCN1S + [H],4.063
vinyl,C=CN1CCC(CO)CC1=O,C=CN1CCC(CO)[CH]C1=O + [H],4.072
fluoro,O=C1CC(CO)CCN1F,O=C1[CH]C(CO)CCN1F + [H],4.120
chloro,O=C1CC(CO)CCN1Cl,O=C1[CH]C(CO)CCN1Cl + [H],4.121
isopropyl,CC(C)N1CCC(CO)CC1=O,CC(C)N1CCC(CO)[CH]C1=O + [H],4.126

Proton affinity:

substituent,molecule,product,proton affinity (eV)
cyano,CN(C)C1CCN(C#N)C1,CN(C)C1CC[NH+](C#N)C1,8.750
nitro,CN(C)C1CCN([N+](=O)[O-])C1,CN(C)C1CC[NH+]([N+](=O)[O-])C1,8.776
ethynyl,C#CN1CCC(N(C)C)C1,C#C[NH+]1CCC(N(C)C)C1,9.440
chloro,CN(C)C1CCN(Cl)C1,CN(C)C1CC[NH+](Cl)C1,9.463
methoxy,CON1CCC(N(C)C)C1,CO[NH+]1CCC(N(C)C)C1,9.728
acetamido,CC(=O)NN1CCC(N(C)C)C1,CC(=O)N[NH+]1CCC(N(C)C)C1,9.810
dimethylamino,CN(C)C1CCN(N(C)C)C1,CN(C)C1CC[NH+](N(C)C)C1,10.190
aminomethyl,CN(C)C1CCN(CN)C1,CN(C)C1CC[NH+](CN)C1,10.306